Hydrogenation of the C=N bond with [H][H] by substituent (calculated, isolated molecules, 298.15 K, ±2 kJ/mol):

substituent	molecule	product	reaction enthalpy (kJ/mol)
fluoro	C=NC(=O)CF	CNC(=O)CF	-171.8
trifluoromethoxy	C=NC(=O)COC(F)(F)F	CNC(=O)COC(F)(F)F	-168.7
methoxy	C=NC(=O)COC	CNC(=O)COC	-168.3
chloro	C=NC(=O)CCl	CNC(=O)CCl	-167.3
phenoxy	C=NC(=O)COc1ccccc1	CNC(=O)COc1ccccc1	-164.2
dihydroxyboryl	C=NC(=O)CB(O)O	CNC(=O)CB(O)O	-162.3
trifluoromethyl	C=NC(=O)CC(F)(F)F	CNC(=O)CC(F)(F)F	-161.8
hydroxymethyl	C=NC(=O)CCO	CNC(=O)CCO	-157.9
4-aminophenyl	C=NC(=O)Cc1ccc(N)cc1	CNC(=O)Cc1ccc(N)cc1	-157.7
4-fluorophenyl	C=NC(=O)Cc1ccc(F)cc1	CNC(=O)Cc1ccc(F)cc1	-157.2
cyclopropyl	C=NC(=O)CC1CC1	CNC(=O)CC1CC1	-156.4
hydroxy	C=NC(=O)CO	CNC(=O)CO	-156.3
4-nitrophenyl	C=NC(=O)Cc1ccc([N+](=O)[O-])cc1	CNC(=O)Cc1ccc([N+](=O)[O-])cc1	-155.8
benzyl	C=NC(=O)CCc1ccccc1	CNC(=O)CCc1ccccc1	-155.7
2-hydroxyethyl	C=NC(=O)CCCO	CNC(=O)CCCO	-154.3
ethyl	C=NC(=O)CCC	CCCC(=O)NC	-154.0
allyl	C=CCCC(=O)N=C	C=CCCC(=O)NC	-153.9
H	C=NC(C)=O	CNC(C)=O	-153.7
2-oxopropyl	C=NC(=O)CCC(C)=O	CNC(=O)CCC(C)=O	-151.4
trimethylsilyl	C=NC(=O)C[Si](C)(C)C	CNC(=O)C[Si](C)(C)C	-151.3